Calculated conformers (gas phase, atoms numbered as in the SMILES, hydrogens last, machine-learned potential, ±0.004 eV):

C#CC[C@](N)(O)CC(=O)O

conformer: shape, energy above the lowest (eV)
1: C2-C3-C4-N5 -63°; C3-C4-N5-H14 -175°; C3-C4-O6-H16 180°; C3-C4-C7-C8 175°; C4-C7-C8-O9 -8°; hydrogen bond O6-H···O9 2.14 Å, 0.000
2: C2-C3-C4-N5 64°; C3-C4-N5-H14 -179°; C3-C4-O6-H16 59°; C3-C4-C7-C8 176°; C4-C7-C8-O9 38°; hydrogen bond N5-H···O9 2.16 Å, 0.029
3: C2-C3-C4-N5 65°; C3-C4-N5-H14 -173°; C3-C4-O6-H16 51°; C3-C4-C7-C8 -67°; C4-C7-C8-O9 69°, 0.040
4: C2-C3-C4-N5 174°; C3-C4-N5-H14 -53°; C3-C4-O6-H16 -52°; C3-C4-C7-C8 -57°; C4-C7-C8-O9 143°; hydrogen bond O10-H···N5 1.83 Å, 0.046
5: C2-C3-C4-N5 -57°; C3-C4-N5-H14 -66°; C3-C4-O6-H16 -175°; C3-C4-C7-C8 171°; C4-C7-C8-O9 -144°; hydrogen bond O10-H···N5 1.79 Å, 0.054

C#C[C@H]1NCO[C@H]2[C@H]1[C@H]([P@@](C)C[C@H](O)c1ccccc1)[C@@H]2N(C)C

1: C8-C9-P10-C11 69°; C9-P10-C12-C13 82°; P10-C12-C13-O14 -80°; C12-C13-O14-H39 77°; C12-C13-C15-C16 -73°; hydrogen bond O14-H···N22 1.77 Å, 0.000
2: C8-C9-P10-C11 -44°; C9-P10-C12-C13 83°; P10-C12-C13-O14 56°; C12-C13-O14-H39 -40°; C12-C13-C15-C16 119°, 0.062
3: C8-C9-P10-C11 -41°; C9-P10-C12-C13 160°; P10-C12-C13-O14 -173°; C12-C13-O14-H39 -176°; C12-C13-C15-C16 71°, 0.137
4: C8-C9-P10-C11 -47°; C9-P10-C12-C13 76°; P10-C12-C13-O14 -68°; C12-C13-O14-H39 -48°; C12-C13-C15-C16 -68°; C2 on C3 axial; C21 on C7 equatorial; C9 on C8 equatorial, 0.168

C#C[C@H]1NCO[C@H]2[C@H]1[C@@H]([P@@](C)C[C@H](O)c1ccccc1)[C@H]2N(C)C

1: C8-C9-P10-C11 -80°; C9-P10-C12-C13 83°; P10-C12-C13-O14 -79°; C12-C13-O14-H39 71°; C12-C13-C15-C16 -72°; hydrogen bond O14-H···N22 1.79 Å, 0.000
2: C8-C9-P10-C11 -171°; C9-P10-C12-C13 115°; P10-C12-C13-O14 -56°; C12-C13-O14-H39 66°; C12-C13-C15-C16 -84°; C2 on C3 axial; C21 on C7 equatorial; C9 on C8 equatorial, 0.208
3: C8-C9-P10-C11 -169°; C9-P10-C12-C13 115°; P10-C12-C13-O14 -53°; C12-C13-O14-H39 66°; C12-C13-C15-C16 -72°; C2 on C3 axial; C21 on C7 equatorial; C9 on C8 equatorial, 0.208
4: C8-C9-P10-C11 174°; C9-P10-C12-C13 167°; P10-C12-C13-O14 -176°; C12-C13-O14-H39 -176°; C12-C13-C15-C16 75°, 0.255
5: C8-C9-P10-C11 -167°; C9-P10-C12-C13 -177°; P10-C12-C13-O14 66°; C12-C13-O14-H39 55°; C12-C13-C15-C16 -71°; C2 on C3 axial; C21 on C7 equatorial; C9 on C8 equatorial, 0.326